# Electron affinities of radicals (computed, isolated molecules, 298.15 K, ±0.4 kcal/mol)

radical: anion | electron affinity (kcal/mol)
[S]C1OCOO1: [S-]C1OCOO1 | 65.7
[O]C1OCOO1: [O-]C1OCOO1 | 78.8
[O]B(O)C1OCOO1: [O-]B(O)C1OCOO1 | 82.9